## Bond strengths of Cc1ccc2cc(O)oc2c1 (calculated, isolated molecules, 298.15 K, machine-learned potential, ±0.5 kcal/mol)

bond: radicals formed | bond dissociation enthalpy (kcal/mol)
- C-H: Cc1ccc2[c]c(O)oc2c1 + [H] | 121.8
- C-O: Cc1ccc2c[c]oc2c1 + [OH] | 119.2
- C-H: Cc1[c]c2oc(O)cc2cc1 + [H] | 114.8
- C-H: Cc1c[c]c2cc(O)oc2c1 + [H] | 113.4
- C-H: Cc1[c]cc2cc(O)oc2c1 + [H] | 112.9
- C-C: [CH3] + Oc1cc2cc[c]cc2o1 | 103.3
- C-H: [CH2]c1ccc2cc(O)oc2c1 + [H] | 88.4
- O-H: Cc1ccc2cc([O])oc2c1 + [H] | 67.2